## Computed reaction thermochemistry (gas phase, 298.15 K, from a machine-learned potential, ±0.05 eV)

{"reaction": "COc1ccc(C(=O)C2CCNC(CC(F)F)C2)cc1C + CO → COc1ccc(C(O)(OC)C2CCNC(CC(F)F)C2)cc1C", "reaction_enthalpy_ev": -0.303, "gibbs_energy_of_reaction_ev": 0.274}
{"reaction": "COc1ccc(C(=O)C2CCNC(CC(F)F)C2)cc1C + ClCl → COc1c(C)cc(C(=O)C2CCNC(CC(F)F)C2)cc1Cl + Cl", "reaction_enthalpy_ev": -1.076, "gibbs_energy_of_reaction_ev": -1.067}
{"reaction": "COc1ccc(C(=O)C2CCNC(CC(F)F)C2)cc1C + NO → COc1ccc(C(=NO)C2CCNC(CC(F)F)C2)cc1C + O", "reaction_enthalpy_ev": -0.296, "gibbs_energy_of_reaction_ev": -0.226}
{"reaction": "COc1ccc(C(=O)C2CCNC(CC(F)F)C2)cc1C + ClCl → COc1ccc(C(=O)C2CCNC(C(Cl)C(F)F)C2)cc1C + Cl", "reaction_enthalpy_ev": -1.199, "gibbs_energy_of_reaction_ev": -1.142}
{"reaction": "COc1ccc(C(=O)C2CCNCC2C)c(CC(N)=O)c1N + C → CC1CNCCC1C=O + COc1ccc(C)c(CC(N)=O)c1N", "reaction_enthalpy_ev": 0.595, "gibbs_energy_of_reaction_ev": 0.383}
{"reaction": "COc1ccc(C(=O)C2CCNCC2C)c(CC(N)=O)c1N + O[N+](=O)[O-] → COc1cc([N+](=O)[O-])c(C(=O)C2CCNCC2C)c(CC(N)=O)c1N + O", "reaction_enthalpy_ev": -1.400, "gibbs_energy_of_reaction_ev": -1.311}
{"reaction": "COc1ccc(C(=O)C2CCNCC2C)c(CC(N)=O)c1N + ClCl → COc1c(Cl)cc(C(=O)C2CCNCC2C)c(CC(N)=O)c1N + Cl", "reaction_enthalpy_ev": -0.921, "gibbs_energy_of_reaction_ev": -0.914}
{"reaction": "COc1ccc(C(=O)C2CCNCC2C)c(CC(N)=O)c1N + C#N → COc1ccc(C(O)(C#N)C2CCNCC2C)c(CC(N)=O)c1N", "reaction_enthalpy_ev": -0.160, "gibbs_energy_of_reaction_ev": 0.365}
{"reaction": "COc1ccc(C(=O)Cc2ccc(F)cc2OC)cc1 + C → COc1cc(F)ccc1CC=O + COc1ccc(C)cc1", "reaction_enthalpy_ev": 0.530, "gibbs_energy_of_reaction_ev": 0.331}
{"reaction": "COc1ccc(C(=O)Cc2ccc(F)cc2OC)cc1 + ClCl → COc1ccc(C(=O)Cc2cc(Cl)c(F)cc2OC)cc1 + Cl", "reaction_enthalpy_ev": -1.141, "gibbs_energy_of_reaction_ev": -1.116}
{"reaction": "COc1ccc(C(=O)Cc2ccc(F)cc2OC)cc1 + O[N+](=O)[O-] → COc1ccc(C(=O)Cc2ccc(F)cc2OC)c([N+](=O)[O-])c1 + O", "reaction_enthalpy_ev": -1.196, "gibbs_energy_of_reaction_ev": -1.100}
{"reaction": "COc1ccc(C(=O)Cc2ccc(F)cc2OC)cc1 + CN → CN=C(Cc1ccc(F)cc1OC)c1ccc(OC)cc1 + O", "reaction_enthalpy_ev": 0.036, "gibbs_energy_of_reaction_ev": 0.079}
{"reaction": "COc1ccc(C(Br)CNC(=O)c2ccccn2)cc1 + ClCl → O=C(NCC(Br)c1ccc(OCCl)cc1)c1ccccn1 + Cl", "reaction_enthalpy_ev": -1.289, "gibbs_energy_of_reaction_ev": -1.248}
{"reaction": "COc1ccc(C(Br)CNC(=O)c2ccccn2)cc1 + N → COc1ccc(C(N)CNC(=O)c2ccccn2)cc1 + Br", "reaction_enthalpy_ev": 0.187, "gibbs_energy_of_reaction_ev": 0.201}
{"reaction": "COc1ccc(C(Br)CNC(=O)c2ccccn2)cc1 + ClCl → COc1ccc(C(Cl)(Br)CNC(=O)c2ccccn2)cc1 + Cl", "reaction_enthalpy_ev": -1.123, "gibbs_energy_of_reaction_ev": -1.070}
{"reaction": "COc1ccc(C(Br)CNC(=O)c2ccccn2)cc1 + Cl → COc1ccc(C(Cl)CNC(=O)c2ccccn2)cc1 + Br", "reaction_enthalpy_ev": 0.098, "gibbs_energy_of_reaction_ev": 0.093}
{"reaction": "COc1ccc(C(CC(=O)c2cnco2)Sc2ccccc2)nc1 + OO → COc1ccc(C(CC(=O)c2cnco2)S(=O)c2ccccc2)nc1 + O", "reaction_enthalpy_ev": -2.278, "gibbs_energy_of_reaction_ev": -2.212}
{"reaction": "COc1ccc(C(CC(=O)c2cnco2)Sc2ccccc2)nc1 + [H][H] → COc1ccc(C(CC(O)c2cnco2)Sc2ccccc2)nc1", "reaction_enthalpy_ev": -0.573, "gibbs_energy_of_reaction_ev": -0.217}
{"reaction": "COc1ccc(C(CC(=O)c2cnco2)Sc2ccccc2)nc1 + C → CCC(=O)c1cnco1 + COc1ccc(CSc2ccccc2)nc1", "reaction_enthalpy_ev": 0.201, "gibbs_energy_of_reaction_ev": 0.036}
{"reaction": "COc1ccc(C(CC(=O)c2cnco2)Sc2ccccc2)nc1 + CN → CN=C(CC(Sc1ccccc1)c1ccc(OC)cn1)c1cnco1 + O", "reaction_enthalpy_ev": -0.016, "gibbs_energy_of_reaction_ev": 0.066}
{"reaction": "COc1ccc(C(N)=O)cc1SC + O → COc1ccc(C(=O)O)cc1SC + N", "reaction_enthalpy_ev": -0.005, "gibbs_energy_of_reaction_ev": 0.003}
{"reaction": "COc1ccc(C(N)=O)cc1SC + ClCl → CSc1cc(C(N)=O)ccc1OCCl + Cl", "reaction_enthalpy_ev": -1.305, "gibbs_energy_of_reaction_ev": -1.266}
{"reaction": "COc1ccc(C(N)=O)cc1SC + ClCl → COc1ccc(C(N)=O)cc1SCCl + Cl", "reaction_enthalpy_ev": -1.199, "gibbs_energy_of_reaction_ev": -1.149}
{"reaction": "COc1ccc(C(N)=O)cc1SC + O[N+](=O)[O-] → COc1cc([N+](=O)[O-])c(C(N)=O)cc1SC + O", "reaction_enthalpy_ev": -1.049, "gibbs_energy_of_reaction_ev": -0.985}